# Electron affinities of radicals, computed (isolated molecules, 298.15 K, machine-learned potential, ±2 kJ/mol)

radical: anion | electron affinity (kJ/mol)
[CH2]C(=O)OCC=NCC(C)C: [CH2-]C(=O)OCC=NCC(C)C | 186